# Heats of reaction (calculated, gas phase, 298.15 K, ±0.5 to 1.1 kcal/mol)

reaction: type; reaction enthalpy (kcal/mol)
- NC(Br)C(=O)OC[N+](=O)[O-] + 3 [H][H] (hydrogen) -> NCOC(=O)C(N)Br + 2 O (water): reduction of the nitro group with hydrogen; -112.4
- NC(Br)C(=O)OC[N+](=O)[O-] + ClCl (chlorine) -> NC(Br)C(=O)OC(Cl)[N+](=O)[O-] + Cl (hydrogen chloride): chlorination of a saturated carbon; -21.7
- CCC#CCN(C)C + C (methane) -> C#CCN(C)C + CCC (propane): exchange of groups with methane; 6.5
- CCC#CCN(C)C + ClCl (chlorine) -> CCC#CC(Cl)N(C)C + Cl (hydrogen chloride): chlorination of a saturated carbon; -32.7
- CC(=O)OC(CF)c1ccccc1 + ClCl (chlorine) -> CC(=O)OC(CF)c1ccc(Cl)cc1 + Cl (hydrogen chloride): chlorination of the aromatic ring; -29.2
- CC(=O)OC(CF)c1ccccc1 + O[N+](=O)[O-] (nitric acid) -> CC(=O)OC(CF)c1cccc([N+](=O)[O-])c1 + O (water): nitration of the aromatic ring with nitric acid; -29.4
- C=CCCCCc1ccc([N+](=O)[O-])cc1 + C (methane) -> C=CCCCC + Cc1ccc([N+](=O)[O-])cc1: exchange of groups with methane; 3.1
- C=CCCCCc1ccc([N+](=O)[O-])cc1 + ClCl (chlorine) -> C=CCCCCc1ccc([N+](=O)[O-])c(Cl)c1 + Cl (hydrogen chloride): chlorination of the aromatic ring; -22.4
- CC(C)C1CCC1P(C)C + ClCl (chlorine) -> CC(C)C1CC(Cl)C1P(C)C + Cl (hydrogen chloride): chlorination of a saturated carbon; -31.8
- CC(C)C1CCC1P(C)C + [H][H] (hydrogen) -> CCC(CC(C)C)P(C)C: opening of the four-membered ring with hydrogen; -30.4
- [N-]=[N+]=CC(=O)Cc1ccc(Cl)cc1 + C (methane) -> CC(=O)C=[N+]=[N-] + Cc1ccc(Cl)cc1: exchange of groups with methane; 2.2
- [N-]=[N+]=CC(=O)Cc1ccc(Cl)cc1 + CO (methanol) -> COC(O)(C=[N+]=[N-])Cc1ccc(Cl)cc1: addition of methanol to the carbonyl group; -2.1
- CC(CCl)CBr + O (water) -> CC(CO)CBr + Cl (hydrogen chloride): exchange of chlorine for hydroxyl; 6.0
- CC(CCl)CBr + C (methane) -> CCCBr + CCCl (chloroethane): exchange of groups with methane; 4.4
- O=[N+]([O-])c1ccc(C(F)(F)F)s1 + O[N+](=O)[O-] (nitric acid) -> O=[N+]([O-])c1cc([N+](=O)[O-])c(C(F)(F)F)s1 + O (water): nitration of the aromatic ring with nitric acid; -20.2
- O=[N+]([O-])c1ccc(C(F)(F)F)s1 + C (methane) -> Cc1ccc([N+](=O)[O-])s1 + FC(F)F (fluoroform): exchange of groups with methane; 0.1
- CP(C)C1CCCCC(C(=O)O)C1[N+](=O)[O-] + CO (methanol) -> COC(=O)C1CCCCC(P(C)C)C1[N+](=O)[O-] + O (water): esterification with methanol; -3.2
- CP(C)C1CCCCC(C(=O)O)C1[N+](=O)[O-] + CN (methylamine) -> CNC(=O)C1CCCCC(P(C)C)C1[N+](=O)[O-] + O (water): condensation of the acid with methylamine; -5.7
- CS(=O)(=O)N1CCC(Cc2ccccc2)CC1=O + C (methane) -> CC1CCN(S(C)(=O)=O)C(=O)C1 + Cc1ccccc1 (toluene): exchange of groups with methane; 3.3
- CS(=O)(=O)N1CCC(Cc2ccccc2)CC1=O + O[N+](=O)[O-] (nitric acid) -> CS(=O)(=O)N1CCC(Cc2cccc([N+](=O)[O-])c2)CC1=O + O (water): nitration of the aromatic ring with nitric acid; -30.2
- CC(=O)Oc1cccnn1 + ClCl (chlorine) -> O=C(CCl)Oc1cccnn1 + Cl (hydrogen chloride): chlorination of a saturated carbon; -22.3
- CC(=O)Oc1cccnn1 + O[N+](=O)[O-] (nitric acid) -> CC(=O)Oc1cc([N+](=O)[O-])cnn1 + O (water): nitration of the aromatic ring with nitric acid; -24.9